Computed isomers of C6H10N4O (gas phase, 298.15 K, machine-learned potential, ±0.2 kcal/mol)

| isomer | ΔH relative to the lowest isomer listed (kcal/mol) |
| --- | --- |
| CCc1cn(C/C=N\O)nn1 | 0.4 |
| CCc1cn(C/C=N/O)nn1 | 0.0 |